**Bonds broken and formed, computed (isolated molecules, 298.15 K, bond dissociation enthalpies in kJ/mol, from a machine-learned potential, ±2 kJ/mol)**

CN(CN)C(=O)CF + CCl (chloromethane) -> CCN(C)C(=O)CF + NCl: ΔH 90.6 kJ/mol
  broken: C-N in CN(CN)C(=O)CF 344.8, C-Cl in CCl (chloromethane) 349.7
  formed: C-C in CCN(C)C(=O)CF 347.5, N-Cl in NCl 256.4

CN(CO)C(=O)CC(C)(C)C + O (water) -> CN(CO)C(=O)O + CC(C)(C)C (neopentane): ΔH -27.5 kJ/mol
  broken: C-C in CN(CO)C(=O)CC(C)(C)C 361.9, O-H in O (water) 496.4
  formed: C-O in CN(CO)C(=O)O 456.9, C-H in CC(C)(C)C (neopentane) 428.9

CN(CO)C(=O)CC(F)F + Cl (hydrogen chloride) -> CN(CO)C(=O)C(Cl)C(F)F + [H][H] (hydrogen): ΔH 83.9 kJ/mol
  broken: C-H in CN(CO)C(=O)CC(F)F 410.2, Cl-H in Cl (hydrogen chloride) 431.1
  formed: C-Cl in CN(CO)C(=O)C(Cl)C(F)F 322.0, H-H in [H][H] (hydrogen) 435.4